Distorted molecules: computed positions (Å) and forces (eV/Å, ±0.009); atoms in the order of the SMILES, hydrogens last

CC(C)(C)CC(=O)/C=C/c1ccccc1

Energy above the relaxed shape: 2.970 eV

atom x y z Fx Fy Fz
C1 -4.132 -0.175 -1.085 0.991 -4.378 -2.253
C2 -2.589 -0.141 -1.352 -2.190 2.451 0.921
C3 -2.327 -0.094 -2.803 -1.031 0.645 -2.798
C4 -2.173 1.222 -0.661 1.998 -1.735 -3.871
C5 -1.954 -1.356 -0.768 0.046 0.379 3.080
C6 -0.455 -1.346 -0.869 1.061 -0.763 -0.693
O7 0.104 -1.885 -1.830 -0.554 0.631 1.065
C8 0.378 -0.669 0.217 -4.499 -0.419 -0.581
C9 1.650 -0.664 0.093 3.157 2.518 4.199
C10 2.562 0.040 1.214 2.508 -7.268 -11.018
C11 3.913 -0.189 0.987 0.808 -0.976 -0.867
C12 4.827 0.308 1.854 4.928 0.087 0.519
C13 4.492 1.059 2.947 -5.070 1.137 1.196
C14 3.002 1.278 3.161 5.571 -0.670 -0.438
C15 2.226 0.687 2.203 -7.684 6.122 8.771
H16 -4.509 -1.170 -1.641 0.477 1.930 1.301
H17 -4.323 -0.302 -0.053 -0.357 0.071 1.057
H18 -4.684 0.596 -1.531 -0.450 1.347 -0.418
H19 -1.286 0.018 -3.069 0.337 0.247 0.094
H20 -2.650 -0.990 -3.363 0.084 -0.088 0.635
H21 -2.927 0.702 -3.348 0.818 -0.458 0.892
H22 -2.692 2.023 -1.158 -0.212 0.315 0.043
H23 -2.348 1.169 0.338 -0.524 0.094 2.891
H24 -1.088 1.313 -0.875 -0.461 0.467 0.438
H25 -2.399 -2.225 -1.194 0.030 -0.749 -0.563
H26 -2.238 -1.367 0.338 0.436 -0.099 -1.136
H27 -0.158 -0.208 1.050 0.212 -0.083 -0.281
H28 2.099 -1.183 -0.675 1.205 -0.781 -1.573
H29 4.344 -0.817 0.200 -0.799 0.300 0.012
H30 6.001 0.109 1.695 -2.849 0.347 0.166
H31 5.108 1.531 3.678 0.837 -0.089 0.032
H32 2.708 1.839 4.037 -0.436 -0.111 -0.298
H33 1.099 0.872 2.404 1.613 -0.421 -0.528

C=C(/C=C\[N+](=O)[O-])[C@H]1CO1

Energy above the relaxed shape: 2.537 eV

atom x y z Fx Fy Fz
C1 -0.150 1.980 -1.053 0.054 -1.112 2.378
C2 -0.007 0.942 -0.178 1.755 -2.009 -1.923
C3 -0.849 0.842 0.985 1.214 -5.397 -0.160
C4 -1.231 -0.137 1.850 3.269 0.021 -3.437
N5 -0.636 -1.567 1.576 -3.079 2.364 10.718
O6 -0.527 -2.243 2.646 1.152 1.506 0.002
O7 -0.787 -2.097 0.605 -0.143 -2.826 -9.379
C8 1.080 -0.254 -0.456 -2.077 5.307 0.565
C9 1.126 -0.910 -1.689 -4.064 -3.950 -2.581
O10 2.009 0.071 -1.578 1.571 1.972 1.323
H11 -0.840 2.779 -0.830 -0.125 0.003 -0.153
H12 0.570 2.081 -1.803 0.638 0.143 -1.286
H13 -1.169 1.707 1.241 -2.577 5.718 1.674
H14 -1.786 0.116 2.706 -0.411 -0.742 1.066
H15 1.518 -0.542 0.451 0.864 -0.841 0.736
H16 1.464 -1.953 -1.589 0.101 0.315 -0.769
H17 0.209 -0.739 -2.406 1.858 -0.477 1.226

CN(C)C[SiH2][N+](=O)[O-]

Energy above the relaxed shape: 0.300 eV

atom x y z Fx Fy Fz
C1 -0.351 2.042 -0.193 0.695 -0.411 2.126
N2 -0.370 0.694 0.398 -0.043 -0.668 -0.781
C3 -0.854 0.623 1.746 0.067 1.630 0.883
C4 0.914 -0.097 0.243 -0.154 1.841 -2.133
Si5 -0.070 -1.171 -0.876 -0.722 -0.557 -0.056
N6 0.960 -2.574 -1.615 -1.485 -1.921 -1.685
O7 2.165 -2.610 -1.480 0.884 0.392 0.439
O8 0.355 -3.471 -2.305 0.551 1.847 1.359
H9 -0.049 1.955 -1.206 0.165 0.124 -0.936
H10 -1.336 2.474 -0.089 -0.221 0.063 -0.218
H11 0.370 2.682 0.378 -0.375 -0.264 -0.516
H12 -0.148 1.204 2.412 -0.621 -0.629 -0.234
H13 -1.852 1.091 1.847 0.466 -0.253 -0.205
H14 -0.927 -0.398 2.081 0.082 -0.339 0.086
H15 1.661 0.557 -0.286 -0.444 -0.804 0.707
H16 1.282 -0.479 1.157 0.419 -0.298 0.873
H17 -1.089 -1.966 -0.123 0.365 0.351 -0.246
H18 -0.604 -0.539 -2.124 0.370 -0.101 0.536

CP(C)c1cccc(C(F)F)c1

Energy above the relaxed shape: 5.771 eV

atom x y z Fx Fy Fz
C1 1.064 1.865 1.927 1.754 1.594 -1.064
P2 1.989 0.486 1.167 -1.827 -3.616 2.081
C3 2.623 0.934 -0.328 4.565 5.290 -3.505
C4 0.634 -0.695 0.383 0.053 12.761 -2.588
C5 0.513 -1.808 0.923 -1.326 -6.068 2.599
C6 -0.644 -2.437 0.618 -5.618 -2.222 -4.333
C7 -1.686 -2.006 -0.345 0.611 1.575 1.298
C8 -1.638 -0.619 -0.756 -0.611 -0.298 -1.281
C9 -2.734 0.100 -1.899 1.130 -7.643 6.700
F10 -1.970 0.908 -2.420 1.553 4.437 -3.813
F11 -3.095 -0.980 -2.687 -0.234 1.591 -0.131
C12 -0.528 0.112 -0.400 3.196 -1.559 0.989
H13 1.987 2.511 2.287 -2.059 -1.122 0.030
H14 0.391 1.462 2.721 0.615 0.772 -0.672
H15 0.623 2.503 1.113 -0.323 -0.597 1.082
H16 2.077 1.613 -1.039 -0.235 -1.192 0.396
H17 3.155 0.100 -0.861 -0.647 0.890 0.585
H18 3.558 1.883 -0.124 -2.100 -2.898 -0.309
H19 1.159 -2.330 1.594 0.795 0.228 0.227
H20 -0.804 -3.470 0.710 0.239 -1.436 1.192
H21 -2.612 -2.568 -0.734 1.914 0.295 1.096
H22 -3.496 0.369 -1.177 -0.948 1.027 -1.258
H23 -0.281 1.173 -0.755 -0.500 -1.808 0.682

O=C(/C=C/[C@H](O)B(O)O)c1ccc(F)cc1

Energy above the relaxed shape: 5.633 eV

atom x y z Fx Fy Fz
O1 1.711 -1.216 1.076 -0.011 -0.783 0.399
C2 0.651 -0.624 0.951 1.723 2.817 1.756
C3 -0.224 -0.801 -0.106 -0.982 -4.136 -6.711
C4 0.274 -1.763 -1.180 -20.621 11.115 0.670
C5 -0.626 -1.884 -2.440 2.924 -1.205 2.689
O6 -0.592 -3.274 -2.715 0.355 1.751 -4.615
B7 -0.093 -1.063 -3.652 -0.678 1.504 -0.979
O8 0.303 -1.617 -4.809 0.368 0.776 -0.089
O9 -0.267 0.284 -3.599 -0.041 0.068 1.154
C10 0.389 0.586 1.805 -1.923 3.206 -2.276
C11 0.993 0.746 2.984 2.476 -3.075 2.718
C12 0.677 1.764 3.834 0.416 4.283 3.618
C13 -0.235 2.850 3.570 3.132 -7.998 -4.925
F14 -0.362 3.859 4.240 -0.824 4.724 3.942
C15 -0.768 2.755 2.286 -0.042 1.933 0.978
C16 -0.405 1.867 1.362 -0.047 -7.314 -0.692
H17 -1.191 -0.224 -0.299 1.528 -1.106 0.584
H18 1.063 -2.015 -1.073 17.387 -6.333 1.906
H19 -1.554 -1.489 -2.118 -1.336 0.054 -0.034
H20 -0.785 -3.804 -2.019 -0.965 -1.928 3.334
H21 0.169 -2.531 -4.686 0.084 -1.964 -0.235
H22 -0.020 0.825 -4.339 0.217 -0.172 -0.448
H23 1.743 -0.081 3.421 -1.743 1.912 -1.305
H24 1.321 1.969 4.761 -1.044 -0.815 -1.196
H25 -1.351 3.566 1.996 -1.300 1.256 -0.606
H26 -1.081 1.569 0.518 0.947 1.430 0.362

NCC(=O)/C=C(\O)c1ccc(N)cc1

Energy above the relaxed shape: 2.162 eV

atom x y z Fx Fy Fz
N1 3.073 -1.453 4.031 3.432 -0.574 -3.532
C2 2.677 -0.557 2.893 -3.724 -2.407 4.232
C3 1.454 -1.185 2.155 2.244 5.013 -1.738
O4 1.072 -2.270 2.466 -1.992 -3.343 0.258
C5 0.936 -0.334 1.074 2.323 0.939 2.016
C6 -0.096 -0.837 0.346 2.020 7.351 -2.301
O7 -0.645 -1.896 0.524 -1.228 -7.910 3.694
C8 -0.689 -0.035 -0.717 -1.824 1.625 -2.948
C9 -1.920 -0.450 -1.405 2.292 -2.994 4.783
C10 -2.533 0.241 -2.362 0.307 2.440 -1.289
C11 -1.993 1.485 -2.805 2.339 -0.354 1.696
N12 -2.604 2.263 -3.743 -1.632 -1.057 0.109
C13 -0.761 1.944 -2.205 -2.357 -1.648 -0.423
C14 -0.165 1.197 -1.197 0.795 -0.255 0.602
H15 2.394 -1.504 4.698 -2.141 -0.633 1.824
H16 3.395 -2.421 3.667 -1.231 2.330 1.053
H17 3.483 -0.508 2.307 2.895 0.736 -2.587
H18 2.360 0.397 3.343 0.372 -0.156 -0.501
H19 1.463 0.725 1.010 -1.598 -2.552 -0.276
H20 -0.095 -2.366 1.352 -1.172 0.793 -1.496
H21 -2.336 -1.414 -0.897 0.382 1.772 -1.568
H22 -3.444 -0.098 -2.748 -1.197 -0.419 -0.631
H23 -3.161 1.695 -4.343 -0.641 -0.054 -0.395
H24 -2.076 2.874 -4.289 1.204 1.025 -0.486
H25 -0.418 2.872 -2.589 0.714 0.603 0.102
H26 0.777 1.589 -0.779 -0.581 -0.274 -0.202